Bond lengths and angles of CC(=O)OC=C=CC(C)C (computed, gas phase, atoms numbered as in the SMILES, hydrogens last):

bond: length (Å)
- C1-C2: 1.497
- C2=O3: 1.201
- C2-O4: 1.359
- O4-C5: 1.392
- C5=C6: 1.306
- C6=C7: 1.308
- C7-C8: 1.509
- C8-C9: 1.519
- C8-C10: 1.528

angle: value (degrees)
- C1-C2-O3: 126.0
- C1-C2-O4: 110.1
- O3-C2-O4: 123.9
- C2-O4-C5: 116.3
- O4-C5-C6: 119.7
- C5-C6-C7: 177.9
- C6-C7-C8: 125.1
- C7-C8-C9: 112.6
- C7-C8-C10: 109.5
- C9-C8-C10: 111.2